Computed binding of pairs of molecules (isolated molecules, best geometry found, against the relaxed molecules far apart, from a machine-learned potential, ±0.004 eV):

pair                            energy gained on contact (eV)  closest contact
C=C[C@@H](O)[SiH3] with FC(F)F  0.159                          O···H 2.43 Å